Relaxed molecules, calculated positions (Å). Atoms in the order of the SMILES, hydrogens last

{"atoms": ["N", "C", "C", "C", "Cl", "C", "C", "O", "H", "H", "H", "H", "H", "H", "H", "H", "H", "H"],
 "positions": [[-0.798, 1.062, 2.616], [-0.767, -0.078, 1.704], [-0.348, 0.39, 0.323], [-0.239, -0.731, -0.691], [-1.866, -1.432, -1.009], [0.345, -0.273, -2.014], [1.822, 0.006, -1.95], [2.515, -0.192, -0.981], [0.14, 1.399, 2.788], [-1.178, 0.79, 3.513], [-1.77, -0.499, 1.656], [-0.093, -0.881, 2.027], [0.637, 0.86, 0.392], [-1.052, 1.142, -0.036], [0.355, -1.549, -0.291], [-0.167, 0.622, -2.377], [0.2, -1.034, -2.786], [2.263, 0.4, -2.883]]}

Bonds of each atom but hydrogen, with their lengths:
N1: C2 1.460, H9 1.011, H10 1.011
C2: N1 1.460, C3 1.517, H11 1.089, H12 1.097
C3: C2 1.517, C4 1.515, H13 1.094, H14 1.091
C4: C3 1.515, Cl5 1.800, C6 1.517, H15 1.087
Cl5: C4 1.800
C6: C4 1.517, C7 1.504, H16 1.093, H17 1.094
C7: C6 1.504, O8 1.208, H18 1.105
O8: C7 1.208

Double bond: C7=O8

C4 [C@@H]: H15, Cl5, C6 clockwise seen from C3

SMILES: NCC[C@@H](Cl)CC=O

---

{"atoms": ["O", "C", "C", "C", "C", "C", "C", "C", "C", "C", "F", "C", "C", "H", "H", "H", "H", "H", "H", "H", "H", "H"],
 "positions": [[4.429, 1.587, -3.829], [3.955, 0.913, -2.94], [2.613, 1.097, -2.393], [2.161, 0.293, -1.411], [0.854, 0.391, -0.81], [0.45, -0.443, 0.167], [-0.842, -0.44, 0.846], [-1.869, 0.461, 0.531], [-3.078, 0.43, 1.206], [-3.26, -0.512, 2.206], [-4.43, -0.541, 2.86], [-2.277, -1.421, 2.548], [-1.071, -1.375, 1.861], [4.538, 0.093, -2.481], [2.01, 1.893, -2.808], [2.817, -0.488, -1.038], [0.201, 1.172, -1.18], [1.148, -1.204, 0.5], [-1.728, 1.193, -0.25], [-3.875, 1.12, 0.971], [-2.459, -2.141, 3.331], [-0.289, -2.077, 2.117]]}

Bonds of each atom but hydrogen, with their lengths:
O1: C2 1.212
C2: O1 1.212, C3 1.461, H14 1.106
C3: C2 1.461, C4 1.347, H15 1.081
C4: C3 1.347, C5 1.442, H16 1.086
C5: C4 1.442, C6 1.347, H17 1.083
C6: C5 1.347, C7 1.460, H18 1.085
C7: C6 1.460, C8 1.402, C13 1.399
C8: C7 1.402, C9 1.385, H19 1.080
C9: C8 1.385, C10 1.386, H20 1.080
C10: C9 1.386, F11 1.341, C12 1.382
F11: C10 1.341
C12: C10 1.382, C13 1.389, H21 1.079
C13: C7 1.399, C12 1.389, H22 1.082

Double bonds: O1=C2, C3=C4, C5=C6
Aromatic bonds: C7:C8, C7:C13, C8:C9, C9:C10, C10:C12, C12:C13

C3=C4 E: C2 and C5 on opposite sides
C5=C6 E: C4 and C7 on opposite sides

SMILES: O=C/C=C/C=C/c1ccc(F)cc1

---

{"atoms": ["C", "C", "C", "C", "C", "C", "C", "C", "C", "N", "O", "O", "H", "H", "H", "H", "H", "H", "H", "H", "H"],
 "positions": [[-3.207, -0.554, 4.702], [-2.676, -0.284, 3.372], [-2.226, -0.063, 2.271], [-1.729, 0.208, 0.969], [-0.463, -0.052, 0.581], [0.014, 0.234, -0.746], [1.277, -0.011, -1.156], [1.724, 0.286, -2.492], [2.972, 0.052, -2.911], [3.366, 0.366, -4.268], [2.545, 0.859, -5.03], [4.528, 0.105, -4.561], [-2.598, -0.067, 5.463], [-3.211, -1.624, 4.904], [-4.226, -0.185, 4.792], [-2.419, 0.65, 0.26], [0.23, -0.492, 1.287], [-0.691, 0.671, -1.446], [1.989, -0.446, -0.463], [1.023, 0.716, -3.196], [3.777, -0.369, -2.334]]}

Bonds of each atom but hydrogen, with their lengths:
C1: C2 1.457, H13 1.090, H14 1.089, H15 1.087
C2: C1 1.457, C3 1.210
C3: C2 1.210, C4 1.420
C4: C3 1.420, C5 1.349, H16 1.084
C5: C4 1.349, C6 1.439, H17 1.083
C6: C5 1.439, C7 1.350, H18 1.085
C7: C6 1.350, C8 1.440, H19 1.085
C8: C7 1.440, C9 1.337, H20 1.083
C9: C8 1.337, N10 1.448, H21 1.076
N10: C9 1.448, O11 1.224, O12 1.226
O11: N10 1.224
O12: N10 1.226

Double bonds: C4=C5, C6=C7, C8=C9, N10=O11
Triple bond: C2#C3

C4=C5 E: C3 and C6 on opposite sides
C6=C7 E: C5 and C8 on opposite sides
C8=C9 E: C7 and N10 on opposite sides

SMILES: CC#C/C=C/C=C/C=C/[N+](=O)[O-]

---

{"atoms": ["C", "O", "C", "O", "C", "O", "O", "C", "C", "O", "O", "H", "H", "H", "H", "H", "H", "H", "H"],
 "positions": [[-1.198, 1.544, 2.569], [-0.828, 0.655, 1.505], [-0.248, 1.251, 0.468], [0.003, 2.427, 0.398], [0.047, 0.286, -0.686], [1.07, 0.822, -1.464], [-1.168, 0.206, -1.369], [0.533, -1.078, -0.207], [0.77, -1.99, -1.379], [0.061, -2.059, -2.355], [1.851, -2.763, -1.22], [-1.644, 0.915, 3.329], [-1.911, 2.279, 2.205], [-0.318, 2.054, 2.953], [0.921, 1.775, -1.503], [-1.063, -0.495, -2.03], [1.447, -0.975, 0.372], [-0.234, -1.53, 0.419], [1.906, -3.326, -2.004]]}

Bonds of each atom but hydrogen, with their lengths:
C1: O2 1.435, H12 1.083, H13 1.087, H14 1.087
O2: C1 1.435, C3 1.329
C3: O2 1.329, O4 1.205, C5 1.533
O4: C3 1.205
C5: C3 1.533, O6 1.393, O7 1.396, C8 1.525
O6: C5 1.393, H15 0.965
O7: C5 1.396, H16 0.969
C8: C5 1.525, C9 1.504, H17 1.087, H18 1.088
C9: C8 1.504, O10 1.208, O11 1.338
O10: C9 1.208
O11: C9 1.338, H19 0.967

Double bonds: C3=O4, C9=O10

SMILES: COC(=O)C(O)(O)CC(=O)O

---

{"atoms": ["C", "P", "C", "C", "O", "C", "O", "O", "C", "C", "O", "H", "H", "H", "H", "H", "H", "H", "H", "H", "H", "H"],
 "positions": [[0.629, -0.163, 3.124], [1.954, 0.425, 2.001], [2.429, -1.159, 1.21], [0.923, 1.137, 0.656], [-0.091, 0.206, 0.223], [-0.83, 0.637, -0.791], [-0.737, 1.696, -1.35], [-1.735, -0.313, -1.071], [-2.501, -0.038, -2.225], [-1.709, -0.234, -3.495], [-0.558, -0.577, -3.52], [0.109, 0.694, 3.552], [1.083, -0.72, 3.942], [-0.09, -0.799, 2.609], [2.959, -1.77, 1.94], [1.563, -1.708, 0.842], [3.108, -0.964, 0.382], [0.442, 2.05, 1.007], [1.555, 1.397, -0.191], [-2.893, 0.981, -2.211], [-3.335, -0.739, -2.215], [-2.279, -0.039, -4.42]]}

Bonds of each atom but hydrogen, with their lengths:
C1: P2 1.834, H12 1.090, H13 1.089, H14 1.089
P2: C1 1.834, C3 1.833, C4 1.838
C3: P2 1.833, H15 1.090, H16 1.089, H17 1.088
C4: P2 1.838, O5 1.443, H18 1.090, H19 1.088
O5: C4 1.443, C6 1.327
C6: O5 1.327, O7 1.201, O8 1.342
O7: C6 1.201
O8: C6 1.342, C9 1.412
C9: O8 1.412, C10 1.509, H20 1.092, H21 1.090
C10: C9 1.509, O11 1.201, H22 1.104
O11: C10 1.201

Double bonds: C6=O7, C10=O11

SMILES: CP(C)COC(=O)OCC=O

---

{"atoms": ["C", "N", "C", "C", "P", "C", "C", "C", "C", "C", "O", "H", "H", "H", "H", "H", "H", "H", "H", "H", "H", "H", "H", "H", "H", "H", "H"],
 "positions": [[-0.482, -1.188, -1.886], [-0.262, 0.21, -1.592], [0.392, 0.548, -0.442], [0.928, -0.294, 0.469], [1.814, 0.376, 1.88], [1.028, -0.582, 3.241], [3.387, -0.573, 1.78], [-1.066, 1.204, -2.259], [-2.483, 1.327, -1.753], [-2.885, 0.862, -0.429], [-3.207, 0.106, -1.605], [0.475, -1.711, -1.904], [-1.131, -1.668, -1.148], [-0.955, -1.275, -2.86], [0.487, 1.618, -0.286], [0.83, -1.369, 0.351], [0.995, -1.649, 3.013], [0.012, -0.224, 3.399], [1.59, -0.436, 4.164], [3.967, -0.413, 2.689], [3.206, -1.643, 1.662], [3.973, -0.217, 0.934], [-0.577, 2.174, -2.156], [-1.099, 0.971, -3.326], [-3.06, 2.125, -2.212], [-2.146, 0.403, 0.217], [-3.733, 1.322, 0.061]]}

Bonds of each atom but hydrogen, with their lengths:
C1: N2 1.445, H12 1.091, H13 1.094, H14 1.086
N2: C1 1.445, C3 1.365, C8 1.442
C3: N2 1.365, C4 1.351, H15 1.085
C4: C3 1.351, P5 1.796, H16 1.086
P5: C4 1.796, C6 1.841, C7 1.840
C6: P5 1.841, H17 1.092, H18 1.089, H19 1.090
C7: P5 1.840, H20 1.090, H21 1.092, H22 1.089
C8: N2 1.442, C9 1.510, H23 1.091, H24 1.093
C9: C8 1.510, C10 1.460, O11 1.427, H25 1.086
C10: C9 1.460, O11 1.435, H26 1.084, H27 1.082
O11: C9 1.427, C10 1.435

Double bond: C3=C4

C3=C4 E: N2 and P5 on opposite sides

SMILES: CN(/C=C/P(C)C)C[C@@H]1CO1